## Geometry (computed, gas phase, Å, at the energy minimum)

18
C5H6BrN5O
C 1.17 0.74 1.39
C 0.13 -0.60 -0.39
C 2.39 0.87 2.28
Br 3.80 -0.42 2.05
N 0.42 -1.69 -1.12
H 1.93 -0.93 0.48
N -1.57 -1.49 -2.25
N -0.43 -2.11 -2.02
H -1.27 0.98 0.05
H -3.30 1.07 -1.48
O 0.28 1.56 1.52
N -3.10 0.14 -1.78
H 2.06 0.80 3.32
N 1.14 -0.30 0.51
H -3.56 -0.18 -2.62
C -1.04 0.11 -0.54
H 2.82 1.85 2.11
C -1.89 -0.40 -1.52

Structure: Nc1cc(NC(=O)CBr)nnn1

47
C15H24BN3O4
N 2.65 -0.40 -2.32
H 3.10 -0.65 -5.15
H -3.57 1.98 0.39
C -0.36 -2.38 0.71
O -0.95 0.17 3.52
H 0.10 -0.51 -1.35
C 2.24 -1.06 -4.65
C 0.95 -1.78 0.19
N 1.03 1.98 0.03
H -5.06 1.15 0.78
H -2.06 -2.09 1.93
C 2.20 -0.17 -1.14
C 0.43 -2.11 -4.39
H -4.13 0.65 -0.62
N 1.25 -1.78 -5.32
H 0.85 -1.48 4.23
H 2.52 4.54 1.08
C -1.06 0.90 0.53
H 1.89 4.30 -0.56
C 2.53 3.88 0.22
H 1.41 -2.51 -0.48
H -2.08 -0.80 -0.27
B -0.53 -0.99 2.90
C -1.24 -1.46 1.57
H -1.40 1.41 -0.38
C -4.05 1.01 0.41
H -3.17 0.42 2.28
C 2.12 2.50 0.66
H 1.64 -1.65 1.03
H -1.23 1.59 1.36
H -0.95 -2.71 -0.15
C -1.91 -0.36 0.72
H -0.48 0.39 4.32
H -0.11 -3.27 1.28
C 1.94 -0.99 -3.33
C 0.45 0.70 0.41
O 0.45 -1.78 3.41
H -3.87 -0.90 1.37
H 2.93 0.26 -0.45
H 0.88 0.49 1.39
C 0.84 -0.44 -0.55
O 0.75 -1.67 -3.15
H -0.48 -2.68 -4.48
C -3.29 0.01 1.27
H 0.54 2.56 -0.63
H 3.55 3.84 -0.15
O 2.74 1.89 1.51

Structure: CC[C@H]1C[C@H](NC(C)=O)[C@@H](/C=N\c2cnco2)CC[C@H]1B(O)O

47
C17H25FN2O2
H 4.68 2.09 1.00
H 2.82 -1.20 2.20
O -2.45 1.00 0.54
H -0.86 -4.55 -0.52
H -2.68 1.20 -2.74
C -2.64 1.61 -1.73
H 0.89 1.18 -3.76
C 2.32 0.49 0.99
C 3.72 2.58 1.18
H 3.76 3.58 0.77
H 0.37 3.14 -2.39
C -2.67 0.07 1.58
C -0.08 2.19 -2.12
N -0.39 -3.64 1.34
C 3.11 -0.16 2.08
C 0.79 1.61 -1.02
H -1.40 2.96 -0.59
H 2.95 0.35 3.03
H -3.78 0.11 -0.73
C 0.83 -1.48 0.76
H 0.98 -5.25 1.21
H 0.99 -4.33 2.73
H -3.70 -0.31 1.55
H -2.08 -4.72 0.76
H 3.59 2.65 2.26
H -1.97 -0.76 1.53
C 0.29 -2.52 1.05
C -2.75 0.47 -0.73
C -1.48 2.59 -1.61
O -1.98 -0.66 -1.04
H -2.53 0.61 2.52
C -0.12 1.30 -3.36
C 2.60 1.79 0.56
H 2.01 3.36 -0.80
H -0.35 -5.44 2.38
H -1.04 -0.39 -0.97
C -1.35 -4.04 0.31
N 0.52 0.37 -0.63
F -1.85 3.69 -2.40
C 1.25 -0.17 0.37
H -0.74 1.75 -4.12
H -0.51 0.31 -3.12
H 4.18 -0.12 1.87
H -3.53 2.23 -1.60
C 1.82 2.35 -0.45
H -1.86 -3.16 -0.06
C 0.36 -4.73 1.94

Structure: CO[C@H](O)C[C@H](F)[C@H](C)c1cc(C)c(C)c(C#CN(C)C)n1

47
C17H25FN2O2
H -1.54 1.80 4.82
H -4.24 1.51 -4.26
F 2.10 -1.73 0.97
C -2.34 1.16 -0.31
H 3.68 1.76 -0.44
H -3.57 0.25 2.93
C -1.37 1.02 0.73
C -3.20 1.17 2.48
C 2.40 -0.73 0.03
C 2.26 0.61 0.75
H -0.21 0.68 5.11
H 4.06 -3.71 -3.36
O 3.96 -3.41 -0.15
H -1.82 0.07 4.73
H -5.52 -0.03 -1.89
H 2.01 1.76 -1.07
H 3.22 -3.24 0.44
H 4.53 -0.86 0.28
C -0.76 0.87 3.04
H 4.00 -0.27 -1.30
H 1.36 0.61 3.34
H 2.29 -3.75 -3.55
H -6.07 1.48 -2.66
H -3.82 1.41 1.62
H -2.57 1.48 -3.66
C -3.16 1.29 -1.19
C 3.11 -3.73 -2.83
C -1.10 0.85 4.50
H -5.70 1.45 -0.93
O 2.95 -2.55 -2.06
C -1.76 1.02 2.08
C 2.62 1.78 -0.16
C 0.56 0.74 2.62
H -3.55 -0.00 -3.63
H 2.43 2.72 0.35
H 4.94 -2.46 -1.60
H 3.07 -4.61 -2.20
N -0.10 0.88 0.33
C 3.79 -1.00 -0.51
C 3.96 -2.39 -1.11
C -3.57 1.09 -3.51
H 1.66 -0.81 -0.76
C -5.41 1.06 -1.90
C 0.85 0.75 1.26
H 2.94 0.59 1.61
H -3.32 1.96 3.22
N -4.04 1.47 -2.19

Structure: CO[C@H](O)C[C@@H](F)[C@@H](C)c1cc(C)c(C)c(C#CN(C)C)n1